Reaction energies (computed, isolated molecules, 298.15 K, ±0.03 eV)

reaction: type, heat of reaction (eV), ΔG (eV)
CSCNS(C)(=O)=O + ClCl = CS(=O)(=O)NCSCCl + Cl: chlorination of a saturated carbon, -1.161, -1.125
N#Cn1nnc(Br)n1 + O = NC(=O)n1nnc(Br)n1: addition of water to the C≡N bond, -1.758, -1.274
CC(O)C(=O)OCCl + ClCl = CC(O)C(=O)OC(Cl)Cl + Cl: chlorination of a saturated carbon, -1.077, -1.055
C#CC1C=C1 + ClCl = C#CC1(Cl)C=C1 + Cl: chlorination of a saturated carbon, -1.306, -1.284
CCc1ccc(CO)o1 + ClCl = CC(Cl)c1ccc(CO)o1 + Cl: chlorination of a saturated carbon, -1.256, -1.224
CN(C)CC(N)CCl + O = CN(C)CC(N)CO + Cl: exchange of chlorine for hydroxyl, 0.187, 0.229
O=C1CCCC1C(F)F + ClCl = O=C1CCCC1C(F)(F)Cl + Cl: chlorination of a saturated carbon, -1.223, -1.178